Acidities, computed (gas phase, 298.15 K, ±2 kJ/mol)

C#Cc1cccc(C(=O)NCC=O)c1

ion formed: atom | deprotonation enthalpy (kJ/mol)
C#Cc1cccc(C(=O)[N-]CC=O)c1: N | 1432.3
C#Cc1cccc(C(=O)N[CH-]C=O)c1: C | 1443.7
[C-]#Cc1cccc(C(=O)NCC=O)c1: C | 1526.2

C#Cc1cccc(C(=O)NCCC)c1

C#Cc1cccc(C(=O)[N-]CCC)c1: N | 1464.5
[C-]#Cc1cccc(C(=O)NCCC)c1: C | 1531.9